## Calculated conformers (isolated molecules, atoms numbered as in the SMILES, hydrogens last, from a machine-learned potential, ±0.4 kJ/mol)

### COc1ccc(/N=C\C=C/C(C)(C)C)cc1

| conformer | shape | energy above the lowest (kJ/mol) |
| --- | --- | --- |
| 1 | C1-O2-C3-C4 -180°; C5-C6-N7-C8 128°; N7-C8-C9-C10 171°; C9-C10-C11-C12 -173° | 0.0 |
| 2 | C1-O2-C3-C4 -1°; C5-C6-N7-C8 124°; N7-C8-C9-C10 175°; C9-C10-C11-C12 -56° | 0.3 |
| 3 | C1-O2-C3-C4 1°; C5-C6-N7-C8 127°; N7-C8-C9-C10 170°; C9-C10-C11-C12 -1° | 1.5 |
| 4 | C1-O2-C3-C4 179°; C5-C6-N7-C8 90°; N7-C8-C9-C10 179°; C9-C10-C11-C12 -180° | 2.0 |

### COc1ccc(/N=C/C=C\CCO)cc1

| conformer | shape | energy above the lowest (kJ/mol) |
| --- | --- | --- |
| 1 | C1-O2-C3-C4 -178°; C5-C6-N7-C8 -36°; N7-C8-C9-C10 -30°; C9-C10-C11-C12 98°; C10-C11-C12-O13 -60°; hydrogen bond O13-H···N7 1.91 Å | 0.0 |
| 2 | C1-O2-C3-C4 1°; C5-C6-N7-C8 -37°; N7-C8-C9-C10 -176°; C9-C10-C11-C12 93°; C10-C11-C12-O13 -64° | 1.9 |
| 3 | C1-O2-C3-C4 0°; C5-C6-N7-C8 148°; N7-C8-C9-C10 -177°; C9-C10-C11-C12 90°; C10-C11-C12-O13 -71° | 8.1 |
| 4 | C1-O2-C3-C4 -179°; C5-C6-N7-C8 -38°; N7-C8-C9-C10 179°; C9-C10-C11-C12 128°; C10-C11-C12-O13 64° | 9.7 |
| 5 | C1-O2-C3-C4 179°; C5-C6-N7-C8 142°; N7-C8-C9-C10 179°; C9-C10-C11-C12 127°; C10-C11-C12-O13 63° | 9.8 |

### COc1ccc(/N=C\C=C/CCO)cc1

| conformer | shape | energy above the lowest (kJ/mol) |
| --- | --- | --- |
| 1 | C1-O2-C3-C4 0°; C5-C6-N7-C8 123°; N7-C8-C9-C10 179°; C9-C10-C11-C12 -99°; C10-C11-C12-O13 65° | 0.0 |
| 2 | C1-O2-C3-C4 1°; C5-C6-N7-C8 61°; N7-C8-C9-C10 -176°; C9-C10-C11-C12 129°; C10-C11-C12-O13 63° | 3.8 |
| 3 | C1-O2-C3-C4 -180°; C5-C6-N7-C8 124°; N7-C8-C9-C10 178°; C9-C10-C11-C12 101°; C10-C11-C12-O13 175° | 4.5 |
| 4 | C1-O2-C3-C4 0°; C5-C6-N7-C8 94°; N7-C8-C9-C10 180°; C9-C10-C11-C12 117°; C10-C11-C12-O13 62° | 5.4 |
| 5 | C1-O2-C3-C4 180°; C5-C6-N7-C8 -85°; N7-C8-C9-C10 180°; C9-C10-C11-C12 102°; C10-C11-C12-O13 174° | 6.1 |

### COc1ccc(/N=C\C=C\CCO)cc1

| conformer | shape | energy above the lowest (kJ/mol) |
| --- | --- | --- |
| 1 | C1-O2-C3-C4 179°; C5-C6-N7-C8 124°; N7-C8-C9-C10 178°; C9-C10-C11-C12 -105°; C10-C11-C12-O13 65° | 0.0 |
| 2 | C1-O2-C3-C4 179°; C5-C6-N7-C8 89°; N7-C8-C9-C10 179°; C9-C10-C11-C12 105°; C10-C11-C12-O13 -65° | 1.1 |
| 3 | C1-O2-C3-C4 179°; C5-C6-N7-C8 61°; N7-C8-C9-C10 -178°; C9-C10-C11-C12 124°; C10-C11-C12-O13 63° | 2.5 |
| 4 | C1-O2-C3-C4 2°; C5-C6-N7-C8 92°; N7-C8-C9-C10 180°; C9-C10-C11-C12 122°; C10-C11-C12-O13 63° | 3.6 |
| 5 | C1-O2-C3-C4 178°; C5-C6-N7-C8 90°; N7-C8-C9-C10 -179°; C9-C10-C11-C12 -116°; C10-C11-C12-O13 -176° | 5.5 |